**Conformers (computed, gas phase, atoms numbered as in the SMILES, hydrogens last, from a machine-learned potential, ±0.1 kcal/mol)**

NCC(=O)n1nnc(C#C[C@H]2OCC[C@@H]3OCC[C@@H]3O2)n1

| conformer | shape | energy above the lowest (kcal/mol) |
| --- | --- | --- |
| 1 | H22-N1-C2-C3 59°; N1-C2-C3-O4 1°; C2-C3-N5-N6 0° | 0.00 |
| 2 | H22-N1-C2-C3 58°; N1-C2-C3-O4 0°; C2-C3-N5-N6 -2° | 0.15 |
| 3 | H22-N1-C2-C3 57°; N1-C2-C3-O4 -1°; C2-C3-N5-N6 -179° | 0.25 |
| 4 | H22-N1-C2-C3 60°; N1-C2-C3-O4 1°; C2-C3-N5-N6 -179° | 0.75 |
| 5 | H22-N1-C2-C3 162°; N1-C2-C3-O4 -15°; C2-C3-N5-N6 -2° | 1.51 |

NC[C@H](Br)S(=O)(=O)c1nnon1

| conformer | shape | energy above the lowest (kcal/mol) |
| --- | --- | --- |
| 1 | H13-N1-C2-C3 58°; N1-C2-C3-Br4 53°; C2-C3-S5-O6 66°; C3-S5-C8-N9 55° | 0.00 |
| 2 | H13-N1-C2-C3 63°; N1-C2-C3-Br4 -165°; C2-C3-S5-O6 -38°; C3-S5-C8-N9 -69°; hydrogen bond N1-H···O6 2.24 Å | 0.91 |
| 3 | H13-N1-C2-C3 163°; N1-C2-C3-Br4 57°; C2-C3-S5-O6 174°; C3-S5-C8-N9 70° | 0.97 |
| 4 | H13-N1-C2-C3 -62°; N1-C2-C3-Br4 -64°; C2-C3-S5-O6 -70°; C3-S5-C8-N9 -112° | 1.04 |
| 5 | H13-N1-C2-C3 59°; N1-C2-C3-Br4 -62°; C2-C3-S5-O6 -176°; C3-S5-C8-N9 104° | 1.32 |

NC[C@H](C(=O)O)[C@H]1Cc2nsnc2[C@@H]1N

| conformer | shape | energy above the lowest (kcal/mol) |
| --- | --- | --- |
| 1 | H16-N1-C2-C3 83°; N1-C2-C3-C4 65°; C2-C3-C4-O5 139°; C3-C4-O6-H21 7°; C2-C3-C7-C8 -174°; hydrogen bond N1-H···N15 2.29 Å; hydrogen bond O6-H···N1 1.77 Å | 0.00 |
| 2 | H16-N1-C2-C3 -78°; N1-C2-C3-C4 -67°; C2-C3-C4-O5 -131°; C3-C4-O6-H21 -10°; C2-C3-C7-C8 -171°; hydrogen bond O6-H···N1 1.76 Å | 2.76 |
| 3 | H16-N1-C2-C3 71°; N1-C2-C3-C4 67°; C2-C3-C4-O5 -93°; C3-C4-O6-H21 -176°; C2-C3-C7-C8 -178° | 2.95 |
| 4 | H16-N1-C2-C3 -161°; N1-C2-C3-C4 51°; C2-C3-C4-O5 159°; C3-C4-O6-H21 -3°; C2-C3-C7-C8 -55°; hydrogen bond O6-H···N1 1.73 Å | 4.23 |
| 5 | H16-N1-C2-C3 166°; N1-C2-C3-C4 -65°; C2-C3-C4-O5 -140°; C3-C4-O6-H21 -5°; C2-C3-C7-C8 -61°; hydrogen bond O6-H···N1 1.77 Å | 4.25 |

NC[C@H](C(=O)O)[C@@H]1Cc2nsnc2[C@H]1N

| conformer | shape | energy above the lowest (kcal/mol) |
| --- | --- | --- |
| 1 | H16-N1-C2-C3 72°; N1-C2-C3-C4 54°; C2-C3-C4-O5 152°; C3-C4-O6-H21 3°; C2-C3-C7-C8 -160°; hydrogen bond N1-H···N15 2.05 Å; hydrogen bond O6-H···N1 1.69 Å | 0.00 |
| 2 | H16-N1-C2-C3 -71°; N1-C2-C3-C4 -69°; C2-C3-C4-O5 -139°; C3-C4-O6-H21 -3°; C2-C3-C7-C8 55°; hydrogen bond O6-H···N1 1.79 Å | 2.41 |
| 3 | H16-N1-C2-C3 -64°; N1-C2-C3-C4 74°; C2-C3-C4-O5 -44°; C3-C4-O6-H21 176°; C2-C3-C7-C8 -56°; hydrogen bond N1-H···O5 2.27 Å | 3.11 |
| 4 | H16-N1-C2-C3 163°; N1-C2-C3-C4 -69°; C2-C3-C4-O5 -129°; C3-C4-O6-H21 -10°; C2-C3-C7-C8 -59°; hydrogen bond O6-H···N1 1.79 Å; hydrogen bond N15-H···O5 2.14 Å | 3.30 |
| 5 | H16-N1-C2-C3 68°; N1-C2-C3-C4 68°; C2-C3-C4-O5 -50°; C3-C4-O6-H21 178°; C2-C3-C7-C8 -55°; hydrogen bond N1-H···O5 2.27 Å | 4.53 |

NC[C@H](C(=O)O)[C@@H]1Cc2nsnc2[C@@H]1N

| conformer | shape | energy above the lowest (kcal/mol) |
| --- | --- | --- |
| 1 | H16-N1-C2-C3 172°; N1-C2-C3-C4 73°; C2-C3-C4-O5 -17°; C3-C4-O6-H21 4°; C2-C3-C7-C8 -53°; hydrogen bond N1-H···O5 2.28 Å; hydrogen bond O6-H···N15 1.80 Å | 0.00 |
| 2 | H16-N1-C2-C3 -75°; N1-C2-C3-C4 -64°; C2-C3-C4-O5 -143°; C3-C4-O6-H21 -6°; C2-C3-C7-C8 -171°; hydrogen bond O6-H···N1 1.75 Å; hydrogen bond N15-H···O5 2.19 Å | 1.26 |
| 3 | H16-N1-C2-C3 173°; N1-C2-C3-C4 73°; C2-C3-C4-O5 -29°; C3-C4-O6-H21 178°; C2-C3-C7-C8 -50°; hydrogen bond N1-H···O5 2.29 Å | 2.01 |
| 4 | H16-N1-C2-C3 -60°; N1-C2-C3-C4 70°; C2-C3-C4-O5 -95°; C3-C4-O6-H21 -178°; C2-C3-C7-C8 -59° | 2.68 |
| 5 | H16-N1-C2-C3 -74°; N1-C2-C3-C4 -60°; C2-C3-C4-O5 -56°; C3-C4-O6-H21 -180°; C2-C3-C7-C8 -58° | 2.96 |

NC[C@H]([C@H]1CCOCS1)[C@@H]1C[C@H](CCO)CNCS1

| conformer | shape | energy above the lowest (kcal/mol) |
| --- | --- | --- |
| 1 | H20-N1-C2-C3 -74°; N1-C2-C3-C4 -68°; C2-C3-C4-C5 159°; C2-C3-C10-C11 39°; C11-C12-C13-C14 176°; C3 on C4 equatorial | 0.00 |
| 2 | H20-N1-C2-C3 163°; N1-C2-C3-C4 172°; C2-C3-C4-C5 45°; C2-C3-C10-C11 44°; C11-C12-C13-C14 83°; C3 on C4 equatorial | 1.93 |
| 3 | H20-N1-C2-C3 169°; N1-C2-C3-C4 -175°; C2-C3-C4-C5 162°; C2-C3-C10-C11 34°; C11-C12-C13-C14 172°; C3 on C4 equatorial | 2.59 |
| 4 | H20-N1-C2-C3 52°; N1-C2-C3-C4 44°; C2-C3-C4-C5 62°; C2-C3-C10-C11 62°; C11-C12-C13-C14 172°; C3 on C4 equatorial | 3.35 |
| 5 | H20-N1-C2-C3 174°; N1-C2-C3-C4 59°; C2-C3-C4-C5 56°; C2-C3-C10-C11 77°; C11-C12-C13-C14 -64° | 4.25 |